Bond strengths (calculated, isolated molecules, 298.15 K, ±2 kJ/mol)

NC(=O)c1ccc([N+](=O)[O-])nn1

bond	radicals formed	bond dissociation enthalpy (kJ/mol)
C-N	NC(=O)c1cc[c]nn1 + O=[N+][O-]	269.0
C-C	N[C]=O + O=[N+]([O-])c1cc[c]nn1	426.7
C-N	amino radical, [NH2] + O=[C]c1ccc([N+](=O)[O-])nn1	449.3
C-H	NC(=O)c1c[c]c([N+](=O)[O-])nn1 + hydrogen atom, [H]	479.3
C-H	NC(=O)c1[c]cc([N+](=O)[O-])nn1 + hydrogen atom, [H]	484.1
N-H	[NH]C(=O)c1ccc([N+](=O)[O-])nn1 + hydrogen atom, [H]	493.5

C=C[SiH2]OCS(C)(=O)=O

bond	radicals formed	bond dissociation enthalpy (kJ/mol)
C-S	[CH2]O[SiH2]C=C + C[S](=O)=O	289.3
C-S	C=C[SiH2]OC[S](=O)=O + methyl radical, [CH3]	301.3
Si-H	C=C[SiH]OCS(C)(=O)=O + hydrogen atom, [H]	393.6
C-H	C=C[SiH2]O[CH]S(C)(=O)=O + hydrogen atom, [H]	399.2
C-O	C=C[SiH2][O] + [CH2]S(C)(=O)=O	412.1
C-Si	vinyl radical, [CH]=C + CS(=O)(=O)CO[SiH2]	423.0
C-H	C=[C][SiH2]OCS(C)(=O)=O + hydrogen atom, [H]	430.4
C-H	[CH2]S(=O)(=O)CO[SiH2]C=C + hydrogen atom, [H]	438.6
C-H	[CH]=C[SiH2]OCS(C)(=O)=O + hydrogen atom, [H]	450.1
O-Si	C=C[SiH2] + CS(=O)(=O)C[O]	490.7

CC(C)(C)C1COC(C(F)F)O1

bond	radicals formed	bond dissociation enthalpy (kJ/mol)
C-C	tert-butyl radical, C[C](C)C + FC(F)C1O[CH]CO1	359.1
C-C	methyl radical, [CH3] + C[C](C)C1COC(C(F)F)O1	365.9
C-C	CC(C)(C)C1CO[CH]O1 + F[CH]F	371.7
C-H	CC(C)(C)C1CO[C](C(F)F)O1 + hydrogen atom, [H]	393.8
C-H	CC(C)(C)[C]1COC(C(F)F)O1 + hydrogen atom, [H]	397.4
C-H	CC(C)(C)C1[CH]OC(C(F)F)O1 + hydrogen atom, [H]	399.4
C-H	[CH2]C(C)(C)C1COC(C(F)F)O1 + hydrogen atom, [H]	426.4
C-H	CC(C)(C)C1COC([C](F)F)O1 + hydrogen atom, [H]	427.0
C-F	CC(C)(C)C1COC([CH]F)O1 + fluorine atom, [F]	504.1

O=C1NC(CCl)C1C1CCC1

bond	radicals formed	bond dissociation enthalpy (kJ/mol)
C-Cl	[CH2]C1NC(=O)C1C1CCC1 + chlorine atom, [Cl]	352.3
C-C	O=C1N[CH]C1C1CCC1 + [CH2]Cl	371.5
C-C	O=C1[CH]C(CCl)N1 + [CH]1CCC1	389.9
C-H	O=C1N[C](CCl)C1C1CCC1 + hydrogen atom, [H]	399.6
C-H	O=C1NC(CCl)[C]1C1CCC1 + hydrogen atom, [H]	406.5
C-H	O=C1NC([CH]Cl)C1C1CCC1 + hydrogen atom, [H]	408.4
C-H	O=C1NC(CCl)C1[C]1CCC1 + hydrogen atom, [H]	408.8
C-H	O=C1NC(CCl)C1C1[CH]CC1 + hydrogen atom, [H]	420.0
C-H	O=C1NC(CCl)C1C1C[CH]C1 + hydrogen atom, [H]	420.1
N-H	O=C1[N]C(CCl)C1C1CCC1 + hydrogen atom, [H]	455.9

Cc1ccc(C(C=O)c2ccccc2)cc1

bond	radicals formed	bond dissociation enthalpy (kJ/mol)
C-C	Cc1ccc([CH]c2ccccc2)cc1 + formyl radical, [CH]=O	269.7
C-H	Cc1ccc([C](C=O)c2ccccc2)cc1 + hydrogen atom, [H]	324.6
C-C	Cc1ccc([CH]C=O)cc1 + phenyl radical, [c]1ccccc1	347.2
C-C	Cc1cc[c]cc1 + O=C[CH]c1ccccc1	351.4
C-H	[CH2]c1ccc(C(C=O)c2ccccc2)cc1 + hydrogen atom, [H]	374.3
C-H	Cc1ccc(C([C]=O)c2ccccc2)cc1 + hydrogen atom, [H]	374.9
C-C	methyl radical, [CH3] + O=CC(c1cc[c]cc1)c1ccccc1	433.7
C-H	Cc1c[c]c(C(C=O)c2ccccc2)cc1 + hydrogen atom, [H]	468.4
C-H	Cc1ccc(C(C=O)c2c[c]ccc2)cc1 + hydrogen atom, [H]	470.6
C-H	Cc1[c]cc(C(C=O)c2ccccc2)cc1 + hydrogen atom, [H]	471.0
C-H	Cc1ccc(C(C=O)c2[c]cccc2)cc1 + hydrogen atom, [H]	471.6
C-H	Cc1ccc(C(C=O)c2cc[c]cc2)cc1 + hydrogen atom, [H]	472.6

CCCN(C)C(=O)CO

bond	radicals formed	bond dissociation enthalpy (kJ/mol)
C-C	ethyl radical, [CH2]C + [CH2]N(C)C(=O)CO	342.7
C-C	CCCN(C)[C]=O + [CH2]O	354.6
C-H	CCCN(C)C(=O)[CH]O + hydrogen atom, [H]	357.1
C-N	CCC[N]C(=O)CO + methyl radical, [CH3]	377.0
C-C	methyl radical, [CH3] + [CH2]CN(C)C(=O)CO	378.9
C-N	[CH2]CC + C[N]C(=O)CO	383.7
C-H	[CH2]N(CCC)C(=O)CO + hydrogen atom, [H]	387.0
C-O	[CH2]C(=O)N(C)CCC + hydroxyl radical, [OH]	392.1
C-N	CCC[N]C + O=[C]CO	393.9
C-H	CC[CH]N(C)C(=O)CO + hydrogen atom, [H]	404.7
C-H	C[CH]CN(C)C(=O)CO + hydrogen atom, [H]	413.4
C-H	[CH2]CCN(C)C(=O)CO + hydrogen atom, [H]	423.8
O-H	CCCN(C)C(=O)C[O] + hydrogen atom, [H]	458.5

Cc1nnnn1P(C)C

bond	radicals formed	bond dissociation enthalpy (kJ/mol)
C-P	C[P]n1nnnc1C + methyl radical, [CH3]	311.8
N-P	CC1=NN=N[N]1 + C[P]C	369.9
C-H	[CH2]c1nnnn1P(C)C + hydrogen atom, [H]	391.7
C-H	[CH2]P(C)n1nnnc1C + hydrogen atom, [H]	418.9
C-C	methyl radical, [CH3] + CP(C)n1[c]nnn1	481.6

FC(F)(F)c1cc(Cc2ccccc2)ncn1

bond	radicals formed	bond dissociation enthalpy (kJ/mol)
C-H	FC(F)(F)c1cc([CH]c2ccccc2)ncn1 + hydrogen atom, [H]	342.4
C-C	FC(F)(F)c1c[c]ncn1 + benzyl radical, [CH2]c1ccccc1	370.8
C-C	[CH2]c1cc(C(F)(F)F)ncn1 + phenyl radical, [c]1ccccc1	388.8
C-C	F[C](F)F + [c]1cc(Cc2ccccc2)ncn1	427.8
C-H	FC(F)(F)c1cc(Cc2ccccc2)n[c]n1 + hydrogen atom, [H]	457.8
C-H	FC(F)(F)c1cc(Cc2[c]cccc2)ncn1 + hydrogen atom, [H]	471.2
C-H	FC(F)(F)c1cc(Cc2c[c]ccc2)ncn1 + hydrogen atom, [H]	471.9
C-H	FC(F)(F)c1cc(Cc2cc[c]cc2)ncn1 + hydrogen atom, [H]	473.1
C-H	FC(F)(F)c1[c]c(Cc2ccccc2)ncn1 + hydrogen atom, [H]	482.5
C-F	fluorine atom, [F] + F[C](F)c1cc(Cc2ccccc2)ncn1	491.8